Conformers, calculated (isolated molecules, atoms numbered as in the SMILES, hydrogens last, ±0.1 kcal/mol)

NC(=O)c1cncc(NC(=O)[C@@]23CCN[C@@H]2CCSC3)c1:

{"conformer": "1", "shape": "H22-N1-C2-O3 164°; N1-C2-C4-C5 163°; C7-C8-N9-C10 -172°; C8-N9-C10-O11 -2°; N9-C10-C12-C13 73°; C10 on C12 axial; C13 on C12 equatorial; N15 on C16 axial", "relative_energy_kcal_per_mol": 0.00}
{"conformer": "2", "shape": "H22-N1-C2-O3 8°; N1-C2-C4-C5 -17°; C7-C8-N9-C10 21°; C8-N9-C10-O11 -4°; N9-C10-C12-C13 133°", "relative_energy_kcal_per_mol": 0.51}
{"conformer": "3", "shape": "H22-N1-C2-O3 161°; N1-C2-C4-C5 -19°; C7-C8-N9-C10 -165°; C8-N9-C10-O11 -4°; N9-C10-C12-C13 136°", "relative_energy_kcal_per_mol": 0.83}
{"conformer": "4", "shape": "H22-N1-C2-O3 -160°; N1-C2-C4-C5 21°; C7-C8-N9-C10 180°; C8-N9-C10-O11 -1°; N9-C10-C12-C13 68°; C10 on C12 axial; C13 on C12 equatorial; N15 on C16 axial", "relative_energy_kcal_per_mol": 0.89}
{"conformer": "5", "shape": "H22-N1-C2-O3 163°; N1-C2-C4-C5 -15°; C7-C8-N9-C10 -2°; C8-N9-C10-O11 -2°; N9-C10-C12-C13 62°", "relative_energy_kcal_per_mol": 2.26}

COC(=O)c1cccc(S(=O)(=O)NCN)c1:

{"conformer": "1", "shape": "C1-O2-C3-O4 0°; O2-C3-C5-C6 -179°; C8-C9-S10-O11 156°; C9-S10-N13-C14 -64°; S10-N13-C14-N15 -154°", "relative_energy_kcal_per_mol": 0.00}
{"conformer": "2", "shape": "C1-O2-C3-O4 0°; O2-C3-C5-C6 -178°; C8-C9-S10-O11 158°; C9-S10-N13-C14 -64°; S10-N13-C14-N15 -148°", "relative_energy_kcal_per_mol": 0.02}
{"conformer": "3", "shape": "C1-O2-C3-O4 0°; O2-C3-C5-C6 0°; C8-C9-S10-O11 -21°; C9-S10-N13-C14 65°; S10-N13-C14-N15 153°", "relative_energy_kcal_per_mol": 0.37}
{"conformer": "4", "shape": "C1-O2-C3-O4 -1°; O2-C3-C5-C6 179°; C8-C9-S10-O11 37°; C9-S10-N13-C14 -86°; S10-N13-C14-N15 174°", "relative_energy_kcal_per_mol": 1.17}
{"conformer": "5", "shape": "C1-O2-C3-O4 0°; O2-C3-C5-C6 4°; C8-C9-S10-O11 -130°; C9-S10-N13-C14 -86°; S10-N13-C14-N15 162°", "relative_energy_kcal_per_mol": 1.26}

O=C(Nc1ccccc1)c1cncc([N+](=O)[O-])c1:

{"conformer": "1", "shape": "O1-C2-N3-C4 0°; C2-N3-C4-C5 168°; O1-C2-C10-C11 153°; C13-C14-N15-O16 -1°", "relative_energy_kcal_per_mol": 0.00}
{"conformer": "2", "shape": "O1-C2-N3-C4 1°; C2-N3-C4-C5 -172°; O1-C2-C10-C11 24°; C13-C14-N15-O16 -2°", "relative_energy_kcal_per_mol": 0.02}
{"conformer": "3", "shape": "O1-C2-N3-C4 160°; C2-N3-C4-C5 138°; O1-C2-C10-C11 -33°; C13-C14-N15-O16 177°", "relative_energy_kcal_per_mol": 2.15}
{"conformer": "4", "shape": "O1-C2-N3-C4 161°; C2-N3-C4-C5 142°; O1-C2-C10-C11 141°; C13-C14-N15-O16 -180°", "relative_energy_kcal_per_mol": 2.43}